Geometry and vibrations (computed, gas phase, Å, at the energy minimum)

O=CCNC(=O)OCCc1ccccc1, C11H13NO3:

28
O=CCNC(=O)OCCc1ccccc1
H 0.650 -0.773 -2.461
C 1.646 2.887 -3.172
C 2.042 1.881 -4.047
C -1.815 -2.639 3.132
H -1.106 -3.474 3.130
O -0.386 -1.947 0.862
H 2.625 2.124 -4.924
H 1.919 3.914 -3.369
C 0.931 0.253 -2.661
C 0.894 2.573 -2.045
C -0.504 -1.144 1.762
H 1.985 -0.224 -4.465
H -2.546 -2.865 2.350
O 0.008 0.103 1.759
H -0.934 0.084 -0.740
H -3.057 -3.562 4.706
C -0.242 0.901 -0.535
H 1.310 -0.388 0.229
C 1.682 0.563 -3.788
N -1.168 -1.383 2.914
C -2.526 -2.631 4.453
H 1.371 1.274 0.855
C 0.713 0.459 0.562
H -0.819 1.757 -0.184
C 0.526 1.255 -1.778
H 0.582 3.360 -1.369
H -1.248 -0.672 3.620
O -2.531 -1.684 5.201

Frequencies (harmonic, cm-1): 11, 26, 31, 58, 80, 94, 120, 135, 208, 247, 272, 310, 339, 362, 411, 477, 499, 511, 618, 629, 667, 712, 729, 753, 764, 796, 805, 838, 862, 918, 929, 989, 996, 1006, 1019, 1048, 1050, 1073, 1097, 1098, 1116, 1173, 1199, 1217, 1232, 1249, 1252, 1253, 1322, 1332, 1342, 1365, 1382, 1413, 1422, 1488, 1489, 1495, 1505, 1534, 1555, 1633, 1655, 1772, 1790, 2971, 3022, 3046, 3055, 3081, 3107, 3144, 3169, 3171, 3186, 3196, 3207, 3638
Zero-point energy: 596.7 kJ/mol
Entropy at 298.15 K (vibrations below 60 cm^-1 counted as 60): 511.8 J/(mol K)
Rotational constants (GHz): 2.456, 0.189, 0.180

O=CCNC(=O)OCS, C4H7NO3S:

16
O=CCNC(=O)OCS
H -0.833 -1.108 2.036
C -1.055 -1.314 0.985
C 1.667 2.010 -1.015
N -0.830 -0.169 0.157
O 1.383 -0.027 0.636
H -0.416 -2.156 0.700
O -3.301 -1.195 0.185
C 0.399 0.371 0.051
S 2.714 1.072 -2.137
H -1.597 0.186 -0.389
O 0.385 1.428 -0.793
H 3.083 0.164 -1.227
C -2.487 -1.750 0.880
H 2.176 2.150 -0.067
H 1.468 2.964 -1.491
H -2.756 -2.628 1.489

Frequencies (harmonic, cm-1): 20, 77, 87, 124, 135, 210, 244, 307, 351, 360, 488, 522, 663, 718, 730, 762, 796, 818, 917, 991, 1052, 1097, 1108, 1211, 1247, 1254, 1308, 1355, 1392, 1413, 1466, 1493, 1557, 1774, 1792, 2714, 2975, 3025, 3052, 3110, 3182, 3632
Zero-point energy: 308.2 kJ/mol
Entropy at 298.15 K (vibrations below 60 cm^-1 counted as 60): 418.4 J/(mol K)
Rotational constants (GHz): 3.917, 0.548, 0.527

O=CCOC(=O)NCCl, C4H6ClNO3:

15
O=CCOC(=O)NCCl
O 0.211 1.690 2.098
H -1.616 -1.383 -0.125
O 0.560 0.723 -0.941
H -2.914 -0.374 -1.893
C -1.833 -0.321 -1.920
H -1.489 0.648 -2.259
C 1.302 1.194 2.007
N -1.287 -0.590 -0.646
C 1.569 -0.128 1.330
Cl -1.314 -1.513 -3.177
O 0.388 -0.705 0.810
H 1.960 -0.832 2.063
H 2.315 0.021 0.548
C -0.052 -0.109 -0.322
H 2.199 1.681 2.428

Frequencies (harmonic, cm-1): 43, 50, 84, 105, 149, 250, 285, 351, 377, 513, 526, 661, 700, 746, 771, 805, 875, 902, 1046, 1106, 1119, 1209, 1258, 1288, 1306, 1346, 1398, 1406, 1457, 1486, 1556, 1800, 1820, 2938, 3064, 3122, 3130, 3205, 3649
Zero-point energy: 286.5 kJ/mol
Entropy at 298.15 K (vibrations below 60 cm^-1 counted as 60): 411.2 J/(mol K)
Rotational constants (GHz): 4.130, 0.597, 0.580

O=CCOC(=O)NCS, C4H7NO3S:

16
O=CCOC(=O)NCS
H -1.210 -1.078 -2.044
H 0.686 2.708 0.178
H 2.286 2.466 0.892
O 0.496 -1.021 -0.864
C 0.277 0.259 -0.476
C 1.295 2.038 0.772
H -0.340 -2.603 -1.787
N 1.403 0.786 0.072
C -1.604 -2.015 -0.176
H -0.621 1.545 2.043
S 0.599 1.919 2.449
H 2.076 0.116 0.403
C -0.669 -1.679 -1.312
O -0.765 0.848 -0.642
O -1.377 -1.762 0.977
H -2.532 -2.529 -0.486

Frequencies (harmonic, cm-1): 41, 47, 89, 112, 152, 232, 282, 296, 349, 384, 510, 540, 662, 697, 738, 769, 797, 826, 877, 941, 1077, 1089, 1113, 1193, 1258, 1300, 1308, 1341, 1396, 1406, 1456, 1470, 1547, 1794, 1806, 2702, 2937, 3062, 3105, 3119, 3172, 3631
Zero-point energy: 308.8 kJ/mol
Entropy at 298.15 K (vibrations below 60 cm^-1 counted as 60): 417.1 J/(mol K)
Rotational constants (GHz): 2.520, 0.820, 0.698

CC#CCOC(=O)O, C5H6O3:

14
CC#CCOC(=O)O
C -0.314 -0.152 1.496
H -0.526 3.442 -1.402
C -0.235 1.534 -0.563
H 0.633 -0.159 2.029
O 1.549 -1.789 0.533
C -0.194 2.449 -1.699
C 0.410 -2.165 0.584
O -0.628 -1.491 1.072
H 0.749 -3.816 -0.173
H -1.118 0.111 2.177
H -0.849 2.096 -2.493
H 0.815 2.528 -2.095
C -0.266 0.772 0.370
O -0.027 -3.358 0.166

Frequencies (harmonic, cm-1): 10, 49, 67, 163, 180, 308, 328, 358, 459, 556, 581, 684, 770, 810, 904, 1040, 1056, 1059, 1101, 1182, 1225, 1314, 1389, 1420, 1445, 1489, 1490, 1493, 1825, 2327, 3052, 3090, 3127, 3129, 3146, 3819
Zero-point energy: 277.8 kJ/mol
Entropy at 298.15 K (vibrations below 60 cm^-1 counted as 60): 392.6 J/(mol K)
Rotational constants (GHz): 4.390, 0.992, 0.929

CC(=O)COC(=O)O, C4H6O4:

14
CC(=O)COC(=O)O
C -0.475 -0.740 0.518
O 1.946 0.357 -2.583
O 0.185 -1.670 0.129
O 0.046 0.424 -1.553
H -2.197 -0.399 1.756
C 1.363 0.570 -1.403
C -1.157 -0.707 1.858
H -1.720 0.588 -0.613
H -1.100 -1.686 2.321
C -0.671 0.502 -0.336
O 1.928 0.872 -0.387
H 2.889 0.477 -2.436
H -0.378 1.384 0.234
H -0.658 0.026 2.494

Frequencies (harmonic, cm-1): 44, 85, 92, 111, 278, 318, 367, 456, 526, 548, 620, 703, 799, 831, 868, 944, 981, 1104, 1152, 1206, 1242, 1310, 1390, 1407, 1435, 1470, 1479, 1487, 1800, 1826, 3045, 3069, 3116, 3130, 3168, 3822
Zero-point energy: 276.5 kJ/mol
Entropy at 298.15 K (vibrations below 60 cm^-1 counted as 60): 381.5 J/(mol K)
Rotational constants (GHz): 4.723, 1.257, 1.236